Enthalpies of homolysis, calculated (isolated molecules, 298.15 K, ±0.6 kcal/mol):

C#Cc1nc2ccc(C(C)=O)cc2[nH]1

bond,radicals formed,enthalpy of homolysis (kcal/mol)
C-C,[C]#C + CC(=O)c1ccc2n[c][nH]c2c1,141.8
C-H,[C]#Cc1nc2ccc(C(C)=O)cc2[nH]1 + [H],130.9
C-H,C#Cc1nc2[c]cc(C(C)=O)cc2[nH]1 + [H],114.9
C-H,C#Cc1nc2ccc(C(C)=O)[c]c2[nH]1 + [H],113.3
C-H,C#Cc1nc2c[c]c(C(C)=O)cc2[nH]1 + [H],112.3
N-H,C#CC1=Nc2ccc(C(C)=O)cc2[N]1 + [H],100.3
C-C,C#Cc1nc2cc[c]cc2[nH]1 + C[C]=O,99.1
C-H,C#Cc1nc2ccc(C([CH2])=O)cc2[nH]1 + [H],96.7
C-C,C#Cc1nc2ccc([C]=O)cc2[nH]1 + [CH3],85.0

O=C(O)c1cccc(C(=O)O)c1

bond,radicals formed,enthalpy of homolysis (kcal/mol)
C-H,O=C(O)c1[c]c(C(=O)O)ccc1 + [H],115.1
C-H,O=C(O)c1[c]ccc(C(=O)O)c1 + [H],114.2
C-H,O=C(O)c1c[c]cc(C(=O)O)c1 + [H],113.6
O-H,[O]C(=O)c1cccc(C(=O)O)c1 + [H],110.0
C-O,O=[C]c1cccc(C(=O)O)c1 + [OH],109.9
C-C,O=[C]O + O=C(O)c1c[c]ccc1,106.6